One bond to hydrogen stretched or pressed, computed positions (Å) and forces (kcal/mol/Å, ±0.2). Atoms in the order of the SMILES, hydrogens last

molecule,bond,relaxed length (Å),length (Å),"force on H, away from its neighbour (kcal/mol/Å)",energy above the relaxed shape (kcal/mol)
CC(C)C1=C[C@H]1P(C)C,C2–H13,1.094,1.204,-58.1,3.6
OC[C@H]1C=CCOO1,C5–H14,1.082,1.406,-109.0,23.9
C#CC[C@H](C=C)C[C@H](C=C)COC,C4–H17,1.092,1.004,85.0,3.4
CC(=O)C/N=C\C=C\C1CC1,C6–H17,1.090,1.198,-60.8,3.7
CC(=O)O/C=C/C=N\S(C)(=O)=O,C7–H18,1.089,1.001,86.9,3.5
Nc1ccc(-c2ccco2)cc1,C8–H18,1.075,0.946,158.6,9.0
COC(=O)C(=S)Cc1ccc(C#N)cc1,C1–H17,1.086,0.999,87.8,3.5

CC(C)C1=C[C@H]1P(C)C:

atom,x (Å),y (Å),z (Å),Fx (kcal/mol/Å),Fy (kcal/mol/Å),Fz (kcal/mol/Å)
C1,-0.498,0.317,2.295,-2.2,-1.5,0.3
C2,-1.486,0.748,1.211,-36.6,-35.4,-2.9
C3,-2.119,2.097,1.531,-1.0,-1.8,-0.7
C4,-0.806,0.784,-0.102,-2.2,-2.1,0.8
C5,-0.380,1.412,-1.149,-0.3,0.1,0.0
C6,-0.044,-0.064,-1.096,0.7,0.0,0.4
P7,1.662,-0.623,-0.753,-0.1,0.2,-0.3
C8,1.312,-2.386,-0.359,0.2,-0.4,-0.1
C9,2.242,-0.854,-2.484,-0.3,0.0,0.5
H10,-0.039,-0.641,2.053,0.0,0.0,0.1
H11,-1.009,0.223,3.254,0.3,0.1,-0.4
H12,0.298,1.054,2.398,-0.3,0.3,-0.6
H13,-2.350,-0.088,1.141,41.8,40.3,2.9
H14,-1.351,2.870,1.581,0.3,-0.5,0.0
H15,-2.631,2.062,2.491,-0.1,0.0,0.3
H16,-2.837,2.383,0.765,-0.1,0.2,0.0
H17,-0.275,2.308,-1.729,0.0,0.2,-0.1
H18,-0.619,-0.742,-1.735,-0.1,0.1,0.1
H19,0.643,-2.835,-1.095,-0.1,0.0,0.0
H20,2.245,-2.951,-0.343,-0.2,0.2,0.1
H21,0.855,-2.463,0.627,0.0,0.0,0.0
H22,2.398,0.118,-2.948,-0.1,0.3,-0.2
H23,1.521,-1.420,-3.076,-0.2,-0.1,-0.1
H24,3.193,-1.385,-2.484,0.4,-0.2,0.0

OC[C@H]1C=CCOO1:

atom,x (Å),y (Å),z (Å),Fx (kcal/mol/Å),Fy (kcal/mol/Å),Fz (kcal/mol/Å)
O1,-2.471,-0.743,-1.252,0.2,0.0,0.1
C2,-1.163,-0.229,-1.367,0.9,0.1,-0.6
C3,-0.242,-0.829,-0.318,-1.9,0.1,1.2
C4,1.178,-0.369,-0.430,9.6,2.4,-1.4
C5,1.690,0.452,0.482,90.2,25.7,-4.0
C6,0.822,0.988,1.576,5.6,4.2,3.5
O7,-0.549,0.843,1.254,1.4,-1.2,-1.9
O8,-0.749,-0.577,0.993,-0.6,-0.2,0.2
H9,-2.752,-0.583,-0.347,-0.1,-0.1,0.1
H10,-0.801,-0.491,-2.361,-0.2,0.0,0.4
H11,-1.147,0.859,-1.269,-0.1,0.2,0.1
H12,-0.298,-1.919,-0.381,0.3,0.4,0.2
H13,1.769,-0.739,-1.257,-0.6,-0.2,-0.2
H14,3.039,0.848,0.447,-104.6,-30.6,3.1
H15,0.948,2.066,1.683,-0.3,-0.3,0.1
H16,1.040,0.513,2.538,0.1,-0.2,-0.9

C#CC[C@H](C=C)C[C@H](C=C)COC:

atom,x (Å),y (Å),z (Å),Fx (kcal/mol/Å),Fy (kcal/mol/Å),Fz (kcal/mol/Å)
C1,1.107,2.427,-2.557,0.3,0.1,-0.3
C2,0.108,2.128,-1.951,0.0,0.0,-0.4
C3,-1.081,1.751,-1.190,0.8,0.9,-0.2
C4,-0.806,1.571,0.315,67.7,27.3,-32.9
C5,-0.468,2.885,0.952,1.6,0.6,-0.9
C6,-1.152,3.428,1.958,0.2,-0.3,-0.3
C7,0.312,0.557,0.580,2.0,1.4,-0.7
C8,0.095,-0.818,-0.057,0.0,-0.3,-0.3
C9,-1.205,-1.423,0.377,0.0,0.2,-0.6
C10,-2.166,-1.837,-0.447,-0.2,-0.1,0.4
C11,1.261,-1.718,0.317,-0.2,-0.5,0.2
O12,1.169,-2.924,-0.403,-0.1,0.5,0.3
C13,2.209,-3.808,-0.065,-0.1,-0.5,0.3
H14,1.975,2.692,-3.107,-0.2,0.0,0.2
H15,-1.486,0.823,-1.597,-0.1,-0.2,-0.1
H16,-1.848,2.516,-1.321,0.2,-0.1,0.0
H17,-1.657,1.227,0.723,-72.0,-29.0,34.6
H18,0.397,3.401,0.549,0.2,0.3,0.2
H19,-2.018,2.934,2.377,-0.5,-0.1,0.3
H20,-0.864,4.377,2.388,-0.1,0.0,0.0
H21,1.256,0.972,0.216,-0.2,-0.5,0.3
H22,0.412,0.441,1.663,-0.1,-0.1,0.2
H23,0.100,-0.724,-1.146,-0.1,0.0,0.1
H24,-1.346,-1.519,1.450,-0.1,-0.2,0.5
H25,-2.048,-1.769,-1.521,0.1,0.0,-0.1
H26,-3.083,-2.271,-0.074,0.2,0.2,-0.1
H27,1.247,-1.921,1.398,0.0,0.0,-0.2
H28,2.208,-1.214,0.087,0.1,0.2,-0.1
H29,2.176,-4.071,0.998,0.0,0.2,-0.3
H30,2.078,-4.707,-0.659,0.1,0.0,0.0
H31,3.189,-3.371,-0.284,0.2,0.1,-0.1

CC(=O)C/N=C\C=C\C1CC1:

atom,x (Å),y (Å),z (Å),Fx (kcal/mol/Å),Fy (kcal/mol/Å),Fz (kcal/mol/Å)
C1,4.589,0.276,-0.898,0.1,-0.1,-0.1
C2,3.415,0.354,-1.830,0.4,0.0,0.2
O3,3.537,0.561,-3.017,0.0,0.1,-0.4
C4,2.025,0.128,-1.260,-0.4,-0.3,0.0
N5,1.976,0.277,0.184,-3.3,0.2,3.8
C6,0.835,0.217,0.756,3.9,6.2,53.5
C7,-0.472,0.001,0.148,-0.6,0.1,3.1
C8,-1.579,-0.058,0.903,-0.7,0.1,0.7
C9,-2.935,-0.276,0.397,0.2,0.1,0.2
C10,-4.088,0.402,1.104,-0.3,0.0,-0.5
C11,-3.904,-1.073,1.244,0.0,-0.3,-0.2
H12,5.508,0.335,-1.474,-0.4,0.0,0.4
H13,4.548,-0.647,-0.320,0.1,0.2,0.0
H14,4.533,1.088,-0.175,0.0,-0.2,-0.1
H15,1.743,-0.891,-1.551,0.0,0.0,0.0
H16,1.350,0.808,-1.783,0.1,0.1,0.1
H17,0.831,0.348,1.947,-0.3,-6.6,-60.4
H18,-0.546,-0.121,-0.925,0.7,0.1,0.1
H19,-1.481,0.064,1.980,0.3,0.0,-0.7
H20,-3.024,-0.389,-0.673,-0.1,-0.1,-0.3
H21,-3.843,1.026,1.950,0.1,0.2,0.3
H22,-4.899,0.761,0.490,0.3,-0.1,0.2
H23,-4.587,-1.725,0.723,0.1,0.1,0.2
H24,-3.534,-1.453,2.184,0.0,0.1,-0.1

CC(=O)O/C=C/C=N\S(C)(=O)=O:

atom,x (Å),y (Å),z (Å),Fx (kcal/mol/Å),Fy (kcal/mol/Å),Fz (kcal/mol/Å)
C1,-4.247,1.271,-1.466,0.5,0.5,0.4
C2,-3.197,0.226,-1.648,0.2,0.9,0.3
O3,-3.236,-0.718,-2.379,0.0,-0.8,-0.4
O4,-2.120,0.500,-0.831,-0.3,-0.1,0.0
C5,-1.073,-0.365,-0.885,-0.3,0.0,-0.3
C6,0.004,-0.163,-0.118,1.0,1.4,1.5
C7,1.089,-1.115,-0.223,9.4,62.7,53.1
N8,2.212,-1.138,0.401,2.2,1.3,2.1
S9,2.529,0.070,1.507,-1.3,-0.6,0.1
C10,4.130,-0.434,2.018,0.5,0.8,0.4
O11,1.631,-0.055,2.616,0.7,0.2,-0.5
O12,2.637,1.326,0.828,0.1,0.1,0.0
H13,-3.831,2.248,-1.704,-0.2,-0.4,0.1
H14,-5.089,1.051,-2.111,-0.3,-0.1,-0.2
H15,-4.561,1.292,-0.424,0.0,-0.1,-0.2
H16,-1.186,-1.191,-1.573,-0.1,-0.3,-0.2
H17,0.066,0.681,0.552,-0.4,0.3,0.1
H18,0.948,-1.866,-0.870,-11.7,-65.2,-56.2
H19,4.788,-0.425,1.155,0.1,0.0,-0.1
H20,4.453,0.292,2.759,0.0,-0.2,-0.2
H21,4.061,-1.426,2.451,-0.1,-0.5,0.1

Nc1ccc(-c2ccco2)cc1:

atom,x (Å),y (Å),z (Å),Fx (kcal/mol/Å),Fy (kcal/mol/Å),Fz (kcal/mol/Å)
N1,1.660,-1.966,3.107,0.1,-0.2,0.5
C2,1.060,-1.288,2.046,-0.2,0.2,-0.4
C3,0.741,-1.958,0.862,-0.3,0.5,-0.2
C4,0.198,-1.272,-0.211,0.2,0.1,0.3
C5,-0.041,0.103,-0.143,0.1,-0.3,0.3
C6,-0.615,0.814,-1.275,0.1,-0.1,0.1
C7,-1.005,0.431,-2.524,0.5,0.2,1.3
C8,-1.495,1.604,-3.176,56.3,-10.3,143.9
C9,-1.367,2.612,-2.280,1.0,-2.3,1.8
O10,-0.833,2.151,-1.117,-0.3,0.9,0.0
C11,0.281,0.769,1.041,0.0,-0.5,0.1
C12,0.824,0.085,2.119,0.0,-0.1,-0.1
H13,1.452,-2.950,3.142,0.0,0.2,-0.1
H14,1.523,-1.533,4.005,0.0,-0.1,-0.1
H15,0.921,-3.022,0.787,0.1,-0.3,-0.1
H16,-0.044,-1.815,-1.115,0.0,-0.1,0.0
H17,-0.950,-0.563,-2.931,-0.1,0.2,0.0
H18,-1.840,1.675,-4.054,-57.8,11.4,-147.3
H19,-1.597,3.660,-2.307,0.1,0.1,0.0
H20,0.102,1.831,1.118,0.1,0.3,0.0
H21,1.071,0.621,3.026,0.1,0.1,0.0

COC(=O)C(=S)Cc1ccc(C#N)cc1:

atom,x (Å),y (Å),z (Å),Fx (kcal/mol/Å),Fy (kcal/mol/Å),Fz (kcal/mol/Å)
C1,0.705,1.504,3.443,61.7,-34.0,-45.0
O2,0.607,1.977,2.091,0.0,0.2,-2.4
C3,-0.518,1.640,1.476,1.5,0.7,0.4
O4,-1.404,0.985,1.969,-0.8,-0.5,0.5
C5,-0.607,2.159,0.060,-0.2,-0.1,-0.2
S6,0.058,3.563,-0.381,0.2,0.1,0.0
C7,-1.404,1.267,-0.855,0.1,0.7,-0.3
C8,-0.655,-0.022,-1.101,-0.1,-0.3,0.0
C9,0.380,-0.051,-2.037,0.2,-0.3,0.1
C10,1.095,-1.217,-2.264,-0.2,0.6,0.0
C11,0.778,-2.371,-1.544,-0.4,-0.3,0.5
C12,1.511,-3.582,-1.775,-0.4,0.7,0.1
N13,2.102,-4.560,-1.961,0.5,-0.8,-0.1
C14,-0.250,-2.350,-0.600,-0.1,1.2,-0.4
C15,-0.960,-1.177,-0.382,1.1,-0.9,-0.7
H16,0.635,0.420,3.464,1.5,-0.3,-0.6
H17,-0.029,1.895,3.997,-64.7,34.7,48.1
H18,1.674,1.836,3.794,0.9,-0.8,-0.8
H19,-1.575,1.796,-1.790,0.0,-0.3,0.3
H20,-2.360,1.051,-0.378,-0.2,-0.1,0.0
H21,0.625,0.846,-2.590,0.0,0.0,-0.1
H22,1.893,-1.242,-2.990,0.0,0.0,-0.1
H23,-0.487,-3.247,-0.048,-0.1,-0.3,0.1
H24,-1.750,-1.153,0.354,-0.6,0.1,0.5